Computed positions (Å), a relaxed molecule. Atoms in the order of the SMILES, hydrogens last

CC(=O)N/C(=C\C(C)(C)C)C1CC1

atom x y z
C1 2.469 2.699 0.514
C2 1.860 1.389 0.076
O3 2.530 0.385 -0.065
N4 0.504 1.425 -0.124
C5 -0.227 0.396 -0.779
C6 -0.418 -0.838 -0.301
C7 -0.086 -1.500 1.014
C8 -1.326 -2.307 1.419
C9 0.247 -0.540 2.153
C10 1.083 -2.466 0.794
C11 -0.754 0.839 -2.097
C12 -2.030 0.299 -2.659
C13 -1.994 1.706 -2.129
H14 1.731 3.470 0.721
H15 3.063 2.520 1.407
H16 3.143 3.046 -0.268
H17 0.098 2.343 -0.190
H18 -0.921 -1.504 -0.995
H19 -1.599 -3.022 0.640
H20 -1.128 -2.863 2.336
H21 -2.180 -1.651 1.594
H22 1.208 -0.056 2.005
H23 -0.522 0.223 2.267
H24 0.303 -1.107 3.084
H25 0.842 -3.194 0.018
H26 1.974 -1.919 0.492
H27 1.292 -3.012 1.716
H28 0.012 1.107 -2.814
H29 -2.565 -0.433 -2.075
H30 -2.085 0.161 -3.727
H31 -2.493 1.883 -1.187
H32 -2.031 2.522 -2.833

Angles: C1–C2–O3 122°, C1–C2–N4 115°, O3–C2–N4 123°, C2–N4–C5 124°, N4–C5–C6 125°, N4–C5–C11 112°, C6–C5–C11 123°, C5–C6–C7 133°, C6–C7–C8 106°, C6–C7–C9 115°, C6–C7–C10 109°, C8–C7–C9 108°, C8–C7–C10 109°, C9–C7–C10 110°, C5–C11–C12 122°, C5–C11–C13 119°, C12–C11–C13 60°, C11–C12–C13 61°, C11–C13–C12 59°